# Calculated reaction thermochemistry (isolated molecules, 298.15 K, ±0.6 kcal/mol)

reaction: heat of reaction (kcal/mol), ΔG (kcal/mol)
CP(C)C1=CCCC1 + BrBr ⇌ CP(C)C1(Br)CCCC1Br: -27.4, -15.5
CP(C)C1=CCCC1 + Br ⇌ CP(C)C1(Br)CCCC1: -16.4, -5.1
CS(=O)(=O)C1C=CCC1 + O ⇌ CS(=O)(=O)C1CCC(O)C1: -11.1, 0.9
CS(=O)(=O)C1C=CCC1 + O ⇌ CS(=O)(=O)C1CCCC1O: -10.3, 1.1
CS(=O)C1=CCCC1 + Cl ⇌ CS(=O)C1(Cl)CCCC1: -15.2, -4.3
CS(=O)C1=CCCC1 + Cl ⇌ CS(=O)C1CCCC1Cl: -15.5, -4.3
CSC1=CCCC1 + O ⇌ CSC1CCCC1O: -7.7, 3.4
CSC1=CCCC1 + O ⇌ CSC1(O)CCCC1: -8.7, 2.3
CSC1=CCCC1C#N + Cl ⇌ CSC1C(Cl)CCC1C#N: -12.5, -1.6
CSC1=CCCC1C#N + ClCl ⇌ CSC1=CCCC1(Cl)C#N + Cl: -26.5, -25.6
CSC1=CCCC1CO + ClCl ⇌ OCC1CCC=C1SCCl + Cl: -25.9, -25.3
CSC1=CCCC1CO + Cl ⇌ CSC1C(Cl)CCC1CO: -10.1, 0.5